## Calculated conformers of OB(O)[C@@H]1CC[C@H](C2CCC2)C1 (gas phase, atoms numbered as in the SMILES, hydrogens last, machine-learned potential, ±0.4 kJ/mol)

conformer: shape | ΔE (kJ/mol)
1: H13-O1-B2-O3 -1°; O1-B2-O3-H14 -179°; O1-B2-C4-C5 28°; C6-C7-C8-C9 175° | 0.00
2: H13-O1-B2-O3 179°; O1-B2-O3-H14 1°; O1-B2-C4-C5 31°; C6-C7-C8-C9 174° | 1.08
3: H13-O1-B2-O3 179°; O1-B2-O3-H14 1°; O1-B2-C4-C5 167°; C6-C7-C8-C9 168° | 4.48